Bonds broken and formed, calculated (gas phase, 298.15 K, bond dissociation enthalpies in kJ/mol, ±2 kJ/mol)

O=C(O)CC(O)CO + ammonia (N) -> hydroxylamine (NO) + O=CCC(O)CO: ΔH 269 kJ/mol
  broken: O-C in O=C(O)CC(O)CO 462, N-H in ammonia (N) 449
  formed: O-N in hydroxylamine (NO) 266, C-H in O=CCC(O)CO 376